**Geometry (calculated, gas phase, Å, at the energy minimum)**

CN[C@@]1(NN)C[C@H](S(=O)(=O)C[N+](=O)[O-])C[C@]1(O)NN, C7H18N6O5S

37
CN[C@@]1(NN)C[C@H](S(=O)(=O)C[N+](=O)[O-])C[C@]1(O)NN C7H18N6O5S
H -2.19 -1.13 1.62
C 1.34 2.59 -2.12
S 1.74 1.93 -0.50
C -0.88 -0.89 0.13
N -1.62 -3.15 0.18
H -0.89 -3.55 0.76
H 3.12 -0.97 1.45
N 2.46 -1.74 1.53
H 2.97 -2.59 1.33
O 2.64 0.84 -0.79
C 0.28 -0.95 1.17
N -2.06 -0.48 0.86
O 2.17 3.01 0.32
C 0.54 0.53 1.47
H -3.22 0.36 -0.68
N 0.52 3.82 -2.01
N -1.08 -2.11 -0.65
O 1.04 4.88 -2.29
H -3.51 -1.36 -0.44
H 0.75 -1.89 2.73
C -0.42 0.23 -0.80
H -0.17 -2.39 -1.00
C -3.28 -0.43 0.07
C 0.22 1.26 0.15
H 2.30 2.85 -2.57
H -4.10 -0.17 0.74
H -1.25 0.66 -1.36
O -0.64 3.66 -1.65
H -1.98 -3.86 -0.44
H -0.15 0.87 2.24
H 0.30 -0.17 -1.51
H -0.42 2.12 0.31
N 1.42 -1.62 0.54
O -0.09 -1.68 2.30
H 1.77 -1.05 -0.22
H 0.79 1.86 -2.70
H 1.56 0.71 1.84

Rotational constants (GHz): 0.589, 0.245, 0.199

C[Si](C)(C)/C=C(\O)CO, C6H14O2Si

23
C[Si](C)(C)/C=C(\O)CO C6H14O2Si
H -0.57 0.86 3.06
H -0.62 -0.90 3.08
O -1.87 0.70 -3.42
H 0.86 -0.06 3.53
H -2.98 0.25 -1.71
C -0.93 -0.02 -0.01
Si 0.59 -0.08 1.07
H 0.10 0.05 -2.95
H 1.99 1.40 -0.31
H 0.94 -2.53 0.97
C -2.10 -0.08 -2.25
H 1.15 2.33 0.93
H 2.57 1.38 1.36
H 2.44 -1.70 1.38
C -0.89 -0.06 -1.35
H 1.85 -1.70 -0.29
C 1.55 -1.65 0.75
O 0.29 -0.13 -2.03
H -2.26 -1.09 -2.62
C 0.01 -0.04 2.85
C 1.68 1.40 0.73
H -1.92 0.04 0.42
H -1.87 1.63 -3.17

Rotational constants (GHz): 2.454, 0.674, 0.647

CC(=O)N[C@@H]1CC[C@]1(N)O, C6H12N2O2

22
CC(=O)N[C@@H]1CC[C@]1(N)O C6H12N2O2
C 1.48 -0.89 0.73
C -0.88 0.43 -1.87
C -1.90 1.19 -0.99
H -1.26 -0.11 -2.73
C 2.95 -1.20 0.73
H 3.46 -0.48 1.36
H 1.48 -0.67 -1.28
O 0.84 -0.83 1.78
N 0.90 -0.69 -0.47
H -0.06 1.07 -2.16
H -2.91 0.78 -1.06
N -2.00 0.13 1.30
H -2.48 0.88 1.78
H 0.27 1.25 1.37
H -1.92 2.27 -1.09
C -0.51 -0.41 -0.63
H -1.09 -1.33 -0.57
H 3.10 -2.19 1.16
H 3.39 -1.17 -0.27
C -1.18 0.67 0.26
O -0.26 1.66 0.68
H -1.41 -0.35 1.97

Rotational constants (GHz): 2.372, 1.011, 0.845